Geometry, calculated (gas phase, Å, at the energy minimum)

29
C9H13NO4S2
H -2.4556 1.3236 0.2997
O 0.3555 -4.0768 1.5369
H -1.2208 2.5513 -2.3749
C -0.4122 1.8438 -2.5438
S 0.2246 2.2945 0.0116
H 0.9813 1.3068 -4.1042
H -1.7671 -2.7633 1.4666
O 2.2708 -2.6621 0.8010
H 1.9645 -1.5357 3.3337
H 1.5443 -0.1299 0.7942
S 1.0850 -2.8448 1.5836
O 1.4472 2.4950 0.7155
H -0.6100 1.7891 -4.6821
O -0.8601 3.2160 0.0804
H 0.5229 3.0133 -4.0910
H 0.5888 -2.5580 3.8688
C -1.4078 -1.7782 1.2061
C 0.1567 2.0004 -3.9395
H -0.8097 0.8334 -2.4052
C 0.4764 -0.2989 0.8219
C -2.2836 -0.7474 0.8859
C 1.4934 -2.5124 3.2691
H -3.3498 -0.9191 0.9084
H 1.4905 1.6261 -1.6662
H 2.1901 -3.2935 3.5662
C -1.7903 0.5059 0.5361
N 0.6272 2.1418 -1.5570
C -0.4154 0.7195 0.5044
C -0.0370 -1.5403 1.1736

Structure: CCNS(=O)(=O)c1cccc(S(C)(=O)=O)c1

23
C7H10N2O4
O -0.7122 2.4104 2.9511
C 1.4906 0.6007 -0.4186
N -1.0168 1.6049 2.0862
H 2.9895 1.4790 -1.6079
O -0.7038 -2.1868 -3.4746
C 0.0469 0.6658 1.6139
H -0.4853 1.4065 -0.3684
C 0.0763 0.5864 0.0755
H -1.7127 -0.6159 -0.1242
N -1.1986 -1.5656 -2.3273
O -2.1268 1.4880 1.5877
C 1.9627 1.5044 -1.2743
H -1.3107 -0.8009 2.4595
H 1.3303 2.2908 -1.6646
O -0.1830 -1.5742 0.9069
C -0.2837 -1.4385 -1.4523
H 0.9688 1.0473 2.0371
C -0.2919 -0.7715 2.0650
H 0.4020 -1.1509 2.8087
H -1.4793 -2.2351 -4.0378
C -0.6309 -0.7631 -0.1740
H 2.1431 -0.1810 -0.0431
H 0.7255 -1.8005 -1.6245

Structure: C=C[C@H]1[C@@H](/C=N/O)OC[C@@H]1[N+](=O)[O-]

27
C7H15N3O2
H 1.8051 1.6379 -1.4841
H -1.1384 -0.1906 -4.5353
C -0.4605 -0.6382 -1.0000
N 0.8541 -1.1183 1.0724
H -0.2159 -2.5402 0.0066
O -0.8425 -0.2237 -3.6232
H 0.3775 -1.1590 3.1526
H -1.4034 1.0505 -0.0428
N -1.9347 -0.8411 -2.9860
H -1.1274 0.5189 2.1528
H -2.5278 -1.4782 -1.2138
N 1.9218 1.1191 -0.6230
C -0.1007 0.5721 2.5311
C -0.3053 -1.4844 0.2629
H -0.5452 1.4582 -1.5185
H 0.0506 1.5759 2.9279
C -1.7012 -1.0159 -1.7433
C 0.9022 0.3056 1.4157
O 0.0836 -0.3464 3.5857
C 0.7243 1.2352 0.2119
H 0.3992 -0.8025 -1.6502
C -0.4963 0.8458 -0.6164
H 2.7221 1.5142 -0.1463
H 0.5726 2.2558 0.5876
H -1.2038 -1.3836 0.8791
H 1.8956 0.4808 1.8381
H 1.6945 -1.3480 0.5584

Structure: N[C@H]1C[C@H](/C=N\O)CN[C@@H]1CO

31
C15H13NO2
C 1.5346 2.5295 -3.2376
H 3.1445 1.1183 -3.3952
H -2.4890 -3.3321 4.2102
C -0.9640 -1.5824 1.0998
H 2.5104 -0.0895 -1.3257
C 0.4259 0.3768 0.3156
C 1.9065 3.2377 -4.4284
C -2.2745 -1.3134 1.4971
H 2.0273 0.6772 1.3398
O 1.5613 -0.0949 1.0052
C -2.0647 -2.8407 3.3463
C -0.7565 -3.1164 2.9582
C 0.4257 2.9430 -2.4987
C -0.3742 -0.8720 -0.0857
C 1.9269 0.7551 -1.6624
C 0.0714 2.2587 -1.3447
H -3.8422 -1.7214 2.9042
O -0.3247 1.2334 1.1312
C -0.2093 -2.4898 1.8462
H 0.8103 -2.6970 1.5531
C 2.2868 1.4312 -2.8183
C 0.8214 1.1646 -0.9180
H -0.1626 -3.8204 3.5237
H -1.1658 -0.5511 -0.7620
H -0.7798 2.5774 -0.7633
C -2.8237 -1.9369 2.6141
H 0.2969 -1.5281 -0.6396
H -0.7068 0.6938 1.8328
N 2.2070 3.8113 -5.3886
H -0.1481 3.7964 -2.8291
H -2.8710 -0.6184 0.9197

Structure: N#Cc1ccc(C(O)(O)Cc2ccccc2)cc1

14
C4H5NO4
C -0.0870 -1.0719 0.6504
C 0.8621 0.7403 -0.6788
H -0.0460 1.3254 -2.4245
O 0.3854 -2.0267 1.2188
H -0.6663 -0.6489 -1.3550
C -1.1254 -0.2104 1.3814
H 0.9641 -1.3418 -1.1692
O 1.5264 1.0653 0.2846
O -1.7316 0.6637 0.8280
H 0.9966 2.4811 -1.6919
N 0.6780 1.5311 -1.7635
C 0.2406 -0.6455 -0.7509
H -0.6999 -1.3042 2.8194
O -1.2970 -0.5576 2.6512

Structure: NC(=O)CC(=O)C(=O)O